Conformers of CS[C@H]1C[C@@H]1/C=C/CN, computed (isolated molecules, atoms numbered as in the SMILES, hydrogens last, ±0.004 eV)

{"conformer": "1", "shape": "C1-S2-C3-C4 -144°; C4-C5-C6-C7 146°; C6-C7-C8-N9 -117°; C7-C8-N9-H21 53°", "delta_e_ev": 0.000}
{"conformer": "2", "shape": "C1-S2-C3-C4 -145°; C4-C5-C6-C7 13°; C6-C7-C8-N9 -125°; C7-C8-N9-H21 66°", "delta_e_ev": 0.036}
{"conformer": "3", "shape": "C1-S2-C3-C4 73°; C4-C5-C6-C7 21°; C6-C7-C8-N9 122°; C7-C8-N9-H21 -66°", "delta_e_ev": 0.043}
{"conformer": "4", "shape": "C1-S2-C3-C4 -145°; C4-C5-C6-C7 -96°; C6-C7-C8-N9 -122°; C7-C8-N9-H21 66°", "delta_e_ev": 0.051}
{"conformer": "5", "shape": "C1-S2-C3-C4 -143°; C4-C5-C6-C7 -96°; C6-C7-C8-N9 -117°; C7-C8-N9-H21 53°", "delta_e_ev": 0.058}